**Calculated reaction enthalpies from bond strengths (isolated molecules, 298.15 K, bond dissociation enthalpies in kJ/mol, ±2 kJ/mol)**

COC(=O)C(C)OC(C)=O + hydrogen ([H][H]) -> acetic acid (CC(=O)O) + CCC(=O)OC; broken O-C in COC(=O)C(C)OC(C)=O 341, H-H in hydrogen ([H][H]) 435; formed O-H in acetic acid (CC(=O)O) 457, C-H in CCC(=O)OC 392; ΔH 776 - 849 = -73 kJ/mol